Computed proton affinities (isolated molecules, 298.15 K, ±0.5 kcal/mol)

**CC(C)(C)c1cccc(N)n1**

| ion formed | atom | proton affinity (kcal/mol) |
| --- | --- | --- |
| CC(C)(C)c1cccc(N)[nH+]1 | N | 232.0 |
| CC(C)(C)c1cccc([NH3+])n1 | N | 211.5 |

**NNCSc1c[nH]c(N=Cc2ccon2)n1**

| ion formed | atom | proton affinity (kcal/mol) |
| --- | --- | --- |
| NNCSc1c[nH]c(N=Cc2ccon2)[nH+]1 | N | 237.6 |
| N[NH2+]CSc1c[nH]c(N=Cc2ccon2)n1 | N | 230.9 |
| [NH3+]NCSc1c[nH]c(N=Cc2ccon2)n1 | N | 230.4 |
| NNCSc1c[nH]c([NH+]=Cc2ccon2)n1 | N | 211.8 |
| NNCSc1c[nH]c(N=Cc2cco[nH+]2)n1 | N | 209.4 |

**CC(O)CN[N+](=O)[O-]**

| ion formed | atom | proton affinity (kcal/mol) |
| --- | --- | --- |
| CC(O)C[NH2+][N+](=O)[O-] | N | 193.2 |

**O=C(O)C(O)C(=O)OCO**

| ion formed | atom | proton affinity (kcal/mol) |
| --- | --- | --- |
| O=C(O)C(O)C(=[OH+])OCO | O | 197.1 |
| O=C(OCO)C(O)C(O)=[OH+] | O | 196.1 |
| O=C(O)C([OH2+])C(=O)OCO | O | 190.5 |

**O=C(NCc1ccccc1)Nc1ccc(F)cc1**

| ion formed | atom | proton affinity (kcal/mol) |
| --- | --- | --- |
| [OH+]=C(NCc1ccccc1)Nc1ccc(F)cc1 | O | 223.2 |

**COc1cc2ccc(O)cc2o1**

| ion formed | atom | proton affinity (kcal/mol) |
| --- | --- | --- |
| COc1cc2ccc([OH2+])cc2o1 | O | 183.6 |
| C[OH+]c1cc2ccc(O)cc2o1 | O | 179.7 |

**CN(Cc1ccccc1)C(=O)CC=O**

| ion formed | atom | proton affinity (kcal/mol) |
| --- | --- | --- |
| CN(Cc1ccccc1)C(=[OH+])CC=O | O | 223.1 |